# Reaction thermochemistry, computed (gas phase, 298.15 K, ±0.5 kcal/mol)

reaction                               type                                ΔH (kcal/mol)  ΔG (kcal/mol)
NCCC(N)=S + C = CCC(N)=S + CN          exchange of groups with methane     8.1            5.3
NCCC(N)=S + ClCl = NCC(Cl)C(N)=S + Cl  chlorination of a saturated carbon  -28.5          -27.7
NCCC(N)=S + ClCl = NC(=S)CC(N)Cl + Cl  chlorination of a saturated carbon  -33.2          -32.6